A distorted molecule, calculated positions (Å) and forces (eV/Å, ±0.009). Atoms in the order of the SMILES, hydrogens last

CC(=O)O/C=C/[C@@H](C=O)[Si](C)(C)C

Energy above the relaxed shape: 0.327 eV

Positions:
C1 -2.028 -2.091 -4.194
C2 -2.177 -1.608 -2.742
O3 -3.239 -1.313 -2.222
O4 -0.989 -1.609 -2.119
C5 -0.988 -1.175 -0.829
C6 0.138 -1.094 -0.144
C7 0.243 -0.665 1.300
C8 1.296 -1.366 2.044
O9 2.246 -1.955 1.573
Si10 0.742 1.204 1.304
C11 1.157 1.743 3.022
C12 -0.684 2.175 0.637
C13 2.219 1.428 0.187
H14 -3.011 -2.171 -4.622
H15 -1.495 -3.033 -4.152
H16 -1.434 -1.342 -4.709
H17 -1.938 -0.890 -0.377
H18 1.053 -1.464 -0.620
H19 -0.674 -0.703 1.792
H20 1.167 -1.352 3.155
H21 1.394 2.808 3.090
H22 0.348 1.551 3.722
H23 2.009 1.263 3.397
H24 -0.485 3.268 0.654
H25 -1.023 1.850 -0.339
H26 -1.585 2.080 1.299
H27 2.603 2.431 0.205
H28 1.965 1.159 -0.840
H29 2.994 0.769 0.482

Forces:
C1 0.211 0.683 1.529
C2 -1.777 -0.389 -0.847
O3 1.280 -0.144 -0.416
O4 0.115 0.013 -0.286
C5 -0.568 0.636 1.350
C6 1.097 -0.647 0.175
C7 1.469 0.699 -1.985
C8 0.098 -0.854 0.909
O9 -0.074 0.278 -0.142
Si10 0.172 0.184 -0.490
C11 -0.918 0.906 0.019
C12 -1.273 0.637 1.042
C13 -0.937 -0.253 -0.312
H14 -0.182 -0.130 -0.180
H15 0.020 -0.096 -0.300
H16 0.080 -0.128 -0.222
H17 0.064 -0.159 -0.524
H18 -0.229 0.339 0.251
H19 -1.608 -0.173 1.017
H20 0.082 0.162 -0.326
H21 -0.204 0.005 -0.223
H22 -0.163 -0.013 0.057
H23 1.290 -0.936 0.497
H24 0.109 -0.626 -0.309
H25 0.180 0.106 -0.294
H26 0.699 -0.101 -0.374
H27 0.085 0.534 0.014
H28 -0.039 0.145 0.014
H29 0.918 -0.676 0.356